# Deprotonation enthalpies (computed, isolated molecules, 298.15 K, ±0.5 kcal/mol)

## NNc1cncnc1F

ion formed: atom; deprotonation enthalpy (kcal/mol)
N[N-]c1cncnc1F: N; 349.1
[NH-]Nc1cncnc1F: N; 367.4

## C=Cc1cnc(S)cn1

C=Cc1cnc([S-])cn1: S; 330.3

## CCCC(CN)C(N)=O

CCCC(CN)C([NH-])=O: N; 359.1
CCC[C-](CN)C(N)=O: C; 371.8

## C#Cc1conn1

[C-]#Cc1conn1: C; 362.3

## O=CCOC[N+](=O)[O-]

O=C[CH-]OC[N+](=O)[O-]: C; 347.6
O=CCO[CH-][N+](=O)[O-]: C; 349.4